**Geometry (calculated, isolated molecules, Å, at the energy minimum)**

Fc1cc2cccc(Cl)c2[nH]1, C8H5ClFN:

Rotational constants (GHz): 1.470, 0.824, 0.528

16
Fc1cc2cccc(Cl)c2[nH]1 C8H5ClFN
F -2.989 -0.967 -1.951
C -1.877 -0.563 -1.363
C -0.842 0.156 -1.867
C 0.084 0.295 -0.775
C 1.329 0.917 -0.629
C 1.966 0.857 0.599
C 1.394 0.194 1.695
C 0.164 -0.421 1.562
Cl -0.594 -1.245 2.880
C -0.481 -0.370 0.335
N -1.693 -0.892 -0.050
H -0.756 0.531 -2.869
H 1.786 1.435 -1.460
H 2.928 1.332 0.725
H 1.905 0.161 2.646
H -2.324 -1.421 0.523

Fc1cc2cccc(S)c2[nH]1, C8H6FNS:

Rotational constants (GHz): 1.459, 0.827, 0.530

17
Fc1cc2cccc(S)c2[nH]1 C8H6FNS
F 0.270 -0.057 3.725
C -0.020 0.021 2.438
C -1.208 0.269 1.831
C -0.920 0.237 0.422
C -1.687 0.420 -0.732
C -1.069 0.333 -1.970
C 0.302 0.062 -2.086
C 1.086 -0.136 -0.958
S 2.832 -0.427 -1.059
C 0.459 -0.037 0.281
N 0.991 -0.179 1.541
H -2.149 0.443 2.319
H -2.745 0.632 -0.661
H -1.652 0.477 -2.868
H 0.763 0.000 -3.061
H 2.783 -1.759 -0.919
H 1.964 -0.299 1.757

Fc1cc2ccccc2[nH]1, C8H6FN:

Rotational constants (GHz): 3.890, 0.981, 0.783

16
Fc1cc2ccccc2[nH]1 C8H6FN
F -3.292 -1.677 -0.268
C -2.168 -0.981 -0.218
C -1.915 0.290 -0.614
C -0.523 0.502 -0.317
C 0.344 1.587 -0.485
C 1.665 1.456 -0.089
C 2.141 0.261 0.472
C 1.305 -0.829 0.652
C -0.020 -0.689 0.252
N -1.064 -1.592 0.306
H -2.619 0.973 -1.053
H -0.011 2.512 -0.918
H 2.344 2.287 -0.215
H 3.178 0.189 0.769
H 1.669 -1.751 1.084
H -1.035 -2.536 0.641

Fc1cccc2cc(-c3ccccc3)[nH]c12, C14H10FN:

Rotational constants (GHz): 1.526, 0.275, 0.236

26
Fc1cccc2cc(-c3ccccc3)[nH]c12 C14H10FN
F 0.626 1.834 3.486
C 1.207 0.714 3.015
C 2.151 0.039 3.749
C 2.735 -1.128 3.219
C 2.379 -1.617 1.976
C 1.409 -0.928 1.231
C 0.799 -1.123 -0.049
C -0.089 -0.094 -0.248
C -0.957 0.190 -1.388
C -1.398 -0.850 -2.212
C -2.211 -0.588 -3.305
C -2.607 0.716 -3.589
C -2.178 1.756 -2.774
C -1.356 1.497 -1.683
N -0.051 0.747 0.848
C 0.836 0.245 1.762
H 2.432 0.414 4.722
H 3.479 -1.646 3.806
H 2.837 -2.514 1.587
H 1.019 -1.903 -0.757
H -1.112 -1.867 -1.979
H -2.544 -1.404 -3.931
H -3.243 0.918 -4.439
H -2.473 2.773 -2.991
H -0.999 2.321 -1.079
H -0.691 1.498 1.022